**Computed effects of one substituent (gas phase, 298.15 K, ±2 kJ/mol)**

Bond dissociation enthalpy:

substituent	molecule	product	bond dissociation enthalpy (kJ/mol)
methoxy	COCC(F)CO	[CH2]OC + OC[CH]F	371
methoxycarbonyl	COC(=O)CC(F)CO	[CH2]C(=O)OC + OC[CH]F	373
hydroxy	OCC(F)CO	[CH2]O + OC[CH]F	375
dihydroxyboryl	OCC(F)CB(O)O	OC[CH]F + [CH2]B(O)O	376
tert-butyl	CC(C)(C)CC(F)CO	[CH2]C(C)(C)C + OC[CH]F	385
trifluoromethyl	OCC(F)CC(F)(F)F	OC[CH]F + [CH2]C(F)(F)F	392
H	CC(F)CO	[CH3] + OC[CH]F	392
aminomethyl	NCCC(F)CO	[CH2]CN + OC[CH]F	393

substituent	molecule	product	bond dissociation enthalpy (kJ/mol)
tert-butyl	COC(O)(CC(C)(C)C)OC	COC([O])(CC(C)(C)C)OC + [H]	462
vinyl	C=CCC(O)(OC)OC	C=CCC([O])(OC)OC + [H]	467
H	COC(C)(O)OC	COC(C)([O])OC + [H]	467
4-cyanophenyl	COC(O)(Cc1ccc(C#N)cc1)OC	COC([O])(Cc1ccc(C#N)cc1)OC + [H]	468
fluoromethyl	COC(O)(CCF)OC	COC([O])(CCF)OC + [H]	470
2-thienyl	COC(O)(Cc1cccs1)OC	COC([O])(Cc1cccs1)OC + [H]	471
methoxycarbonyl	COC(=O)CC(O)(OC)OC	COC(=O)CC([O])(OC)OC + [H]	481
methylsulfonyl	COC(O)(CS(C)(=O)=O)OC	COC([O])(CS(C)(=O)=O)OC + [H]	489

Deprotonation enthalpy:

substituent	molecule	product	deprotonation enthalpy (kJ/mol)
acetyl	CC(=O)CC(=O)CC(N)=O	CC(=O)[CH-]C(=O)CC(N)=O	1385
4-chlorophenyl	NC(=O)CC(=O)Cc1ccc(Cl)cc1	NC(=O)CC(=O)[CH-]c1ccc(Cl)cc1	1390
trifluoromethyl	NC(=O)CC(=O)CC(F)(F)F	NC(=O)CC(=O)[CH-]C(F)(F)F	1399
ethynyl	C#CCC(=O)CC(N)=O	C#C[CH-]C(=O)CC(N)=O	1405
acetamido	CC(=O)NCC(=O)CC(N)=O	CC(=O)N[CH-]C(=O)CC(N)=O	1413
vinyl	C=CCC(=O)CC(N)=O	C=C[CH-]C(=O)CC(N)=O	1415
bromo	NC(=O)CC(=O)CBr	NC(=O)CC(=O)[CH-]Br	1425
methylthio	CSCC(=O)CC(N)=O	CS[CH-]C(=O)CC(N)=O	1432
trimethylsilyl	C[Si](C)(C)CC(=O)CC(N)=O	C[Si](C)(C)[CH-]C(=O)CC(N)=O	1443
fluoro	NC(=O)CC(=O)CF	NC(=O)CC(=O)[CH-]F	1453
amino	NCC(=O)CC(N)=O	N[CH-]C(=O)CC(N)=O	1459
methoxy	COCC(=O)CC(N)=O	CO[CH-]C(=O)CC(N)=O	1468